## Enthalpies of isomers (computed, gas phase, 298.15 K)

### C16H27FOS (±1.2 kJ/mol)

| isomer | relative enthalpy (kJ/mol) |
| --- | --- |
| C=C[C@@H]1CCC[C@@H](S[C@@H]2O[C@H](F)C[C@@H]2C(C)(C)C)C1 | 14 |
| C=C[C@@H]1CCC[C@@H](S[C@@H]2O[C@@H](F)C[C@@H]2C(C)(C)C)C1 | 11 |
| C=C[C@@H]1CCC[C@@H](S[C@@H]2O[C@@H](F)C[C@H]2C(C)(C)C)C1 | 5 |
| C=C[C@@H]1CCC[C@@H](S[C@H]2O[C@@H](F)C[C@@H]2C(C)(C)C)C1 | 0 |

### C10H18N2O5S (±3 kJ/mol)

| isomer | relative enthalpy (kJ/mol) |
| --- | --- |
| CC[C@@](C)(CS(C)(=O)=O)c1nnoc1[C@@H](O)OC | 246 |
| NCC1(C(=O)S(=O)(=O)[C@@H]2CNC[C@@H](O)C2)COC1 | 239 |
| CS(=O)(=O)[C@@H]1N[C@H](O)C[C@@H]2COCN[C@@H]2[C@H]1C=O | 147 |
| CC(=O)N[C@@H]1OCC[C@]2(S(C)(=O)=O)CNCO[C@H]12 | 75 |
| COCC(=O)N1CCC[C@@]1(NC(C)=O)S(C)(=O)=O | 40 |
| NS(=O)(=O)COC(=O)[C@@H]1CCC[C@@H]2OCNC[C@H]21 | 26 |
| CC(=O)[C@@]1(O)CC[C@@H]2CN[C@@](O)(S(N)(=O)=O)C[C@@H]21 | 0 |

### C12H12O3 (±1 kJ/mol)

| isomer | relative enthalpy (kJ/mol) |
| --- | --- |
| CC(=O)CC(=O)/C=C\Oc1ccccc1 | 7 |
| CC(=O)CC(=O)/C=C/Oc1ccccc1 | 0 |

### C4H4N2O5 (±2 kJ/mol)

| isomer | relative enthalpy (kJ/mol) |
| --- | --- |
| N#C[C@@H](O)C(=O)OC[N+](=O)[O-] | 3 |
| N#CCOC(=O)[C@@H](O)[N+](=O)[O-] | 0 |

### C8H14O2S (±2 kJ/mol)

| isomer | relative enthalpy (kJ/mol) |
| --- | --- |
| COCCC(=O)SCC1CC1 | 158 |
| C=CCCSC(=O)CCOC | 132 |
| O=C(CCCO)SCC1CC1 | 114 |
| C=CCCSC(=O)CCCO | 86 |
| CC(C)(C)CC(=O)SCC=O | 27 |
| CCCSC(=O)CCC(C)=O | 0 |

### C7H10O4 (±2 kJ/mol)

| isomer | relative enthalpy (kJ/mol) |
| --- | --- |
| COCC(=O)CCC(=O)C=O | 185 |
| CC(C)(C)C(=O)C(=O)C(=O)O | 67 |
| CC(=O)[C@@H]1C[C@H](C(=O)O)CO1 | 45 |
| C=CCCC(C(=O)O)C(=O)O | 15 |
| CC(=O)CC(=O)CCC(=O)O | 0 |

### C7H10F3NO (±0.9 kJ/mol)

| isomer | relative enthalpy (kJ/mol) |
| --- | --- |
| N[C@@H]1CCC(=O)[C@H](C(F)(F)F)C1 | 4 |
| N[C@@H]1CCC(=O)[C@@H](C(F)(F)F)C1 | 0 |

### C7H16FN3O (±2 kJ/mol)

| isomer | relative enthalpy (kJ/mol) |
| --- | --- |
| NN[C@@H]1[C@@H](CCO)C[C@@H](N)[C@@H]1F | 105 |
| CN(C)C[C@@H](CN)C(=O)NCF | 0 |